# Tautomeric equilibria (calculated, gas phase, 298.15 K, machine-learned potential, ±0.018 eV)

tautomer A         tautomer B         ΔH (A to B) (eV)  ΔG (A to B) (eV)  B at equilibrium (%)
C=CCCNC(=O)CN      C=CCCN=C(O)CN      0.599             0.618             <1
C=CCCNC(=O)CN      C=CCCNC(O)=CN      0.934             0.955             <1
C=CCCNC(=O)CN      C=CCCNC(O)C=N      1.059             1.089             <1
O=C(O)c1ccc[nH]1   OC(O)=C1C=CC=N1    1.079             1.089             <1
O=C(O)c1ccc[nH]1   O=C(O)C1C=CC=N1    0.892             0.888             <1
CC=CC(=O)CNC(C)=O  C=CC=C(O)CNC(C)=O  0.421             0.479             <1
CC=CC(=O)CNC(C)=O  CCC=C(O)C=NC(C)=O  0.502             0.530             <1
CC=CC(=O)CNC(C)=O  C=CCC(O)=CN=C(C)O  0.926             0.956             <1
CC=CC(=O)CNC(C)=O  C=CC=C(O)CN=C(C)O  1.005             1.044             <1